**Bonds broken and formed (computed, gas phase, 298.15 K, bond dissociation enthalpies in kJ/mol, machine-learned potential, ±2 kJ/mol)**

C#CCc1cc[nH]n1 + ClCl -> C#CCCl + Clc1cc[nH]n1: ΔH -61 kJ/mol
  broken: C-C in C#CCc1cc[nH]n1 405, Cl-Cl in ClCl 242
  formed: C-Cl in C#CCCl 291, C-Cl in Clc1cc[nH]n1 417